**Enthalpies of homolysis, computed (isolated molecules, 298.15 K, from a machine-learned potential, ±0.019 eV)**

NCC=C=CC(F)(F)F

bond: radicals formed; enthalpy of homolysis (eV)
- C-N: amino radical, [NH2] + [CH2]C=C=CC(F)(F)F; 3.177
- C-C: [CH2]N + [CH]=C=CC(F)(F)F; 3.215
- C-C: [CH]=C=CCN + F[C](F)F; 3.765
- C-F: NCC=C=C[C](F)F + fluorine atom, [F]; 5.158
- N-H: [NH]CC=C=CC(F)(F)F + hydrogen atom, [H]; 4.369
- C-H: N[CH]C=C=CC(F)(F)F + hydrogen atom, [H]; 3.371
- C-H: NC[C]=C=CC(F)(F)F + hydrogen atom, [H]; 3.878
- C-H: NCC=C=[C]C(F)(F)F + hydrogen atom, [H]; 4.129

NCC=C=CC=O

- C-N: amino radical, [NH2] + [CH2]C=C=CC=O; 3.202
- C-C: [CH2]N + [CH]=C=CC=O; 3.085
- C-C: [CH]=C=CCN + formyl radical, [CH]=O; 3.312
- N-H: [NH]CC=C=CC=O + hydrogen atom, [H]; 4.390
- C-H: N[CH]C=C=CC=O + hydrogen atom, [H]; 3.413
- C-H: NC[C]=C=CC=O + hydrogen atom, [H]; 3.757
- C-H: NCC=C=[C]C=O + hydrogen atom, [H]; 3.989
- C-H: NCC=C=C[C]=O + hydrogen atom, [H]; 3.958

NCC=C=CCCl

- C-N: amino radical, [NH2] + [CH2]C=C=CCCl; 3.201
- C-C: [CH2]N + [CH]=C=CCCl; 3.162
- C-C: [CH]=C=CCN + [CH2]Cl; 3.375
- C-Cl: [CH2]C=C=CCN + chlorine atom, [Cl]; 3.096
- N-H: [NH]CC=C=CCCl + hydrogen atom, [H]; 4.392
- C-H: N[CH]C=C=CCCl + hydrogen atom, [H]; 3.408
- C-H: NC[C]=C=CCCl + hydrogen atom, [H]; 3.854
- C-H: NCC=C=[C]CCl + hydrogen atom, [H]; 3.926
- C-H: NCC=C=C[CH]Cl + hydrogen atom, [H]; 3.766